Geometry and vibrations, calculated (gas phase, Å, at the energy minimum)

CS(=O)(=O)[C@@H]1C[C@@H](CO)C[C@H]2NSC[C@@H]2C1, C10H19NO3S2:

Vibrational wavenumbers, cm⁻¹: 55, 60, 73, 83, 117, 140, 182, 192, 205, 214, 227, 262, 288, 309, 333, 342, 361, 415, 431, 488, 494, 514, 528, 538, 559, 569, 608, 721, 732, 753, 791, 838, 856, 888, 900, 928, 944, 959, 971, 976, 1010, 1034, 1058, 1073, 1096, 1102, 1105, 1116, 1141, 1154, 1158, 1160, 1192, 1233, 1239, 1250, 1271, 1278, 1287, 1312, 1323, 1330, 1348, 1353, 1358, 1374, 1380, 1387, 1397, 1409, 1414, 1428, 1430, 1461, 1464, 1494, 1499, 1502, 1512, 1517, 2997, 3002, 3004, 3021, 3031, 3036, 3047, 3057, 3060, 3063, 3081, 3087, 3089, 3104, 3117, 3168, 3176, 3464, 3772
Zero-point energy: 782.8 kJ/mol
Entropy at 298.15 K (vibrations below 60 cm^-1 counted as 60): 532.5 J/(mol K)
Rotational constants (GHz): 0.676, 0.282, 0.216

35
CS(=O)(=O)[C@@H]1C[C@@H](CO)C[C@H]2NSC[C@@H]2C1 C10H19NO3S2
H 0.040 0.727 -2.234
O -1.629 -2.951 1.485
H -0.877 -3.635 -0.261
C -0.775 0.440 0.421
H -1.419 -0.022 -0.336
C 0.086 1.505 -0.245
H 2.310 -0.249 -0.471
H 0.972 -2.506 0.809
H 2.180 2.635 -1.294
C 0.739 -1.600 -1.133
C 1.607 -0.354 -1.303
H 0.829 1.867 0.472
H -0.413 -0.929 2.072
C 0.056 -0.627 1.137
S -2.036 1.096 1.494
H 1.804 -0.740 -3.287
C 0.802 0.956 -1.479
C 1.756 2.001 -2.071
O -2.746 2.128 0.796
H 1.026 -0.200 1.395
H -1.789 -2.142 -0.410
S 3.113 1.041 -2.833
H 1.310 -2.460 -1.484
C -1.069 -2.676 0.219
H -0.120 -1.505 -1.809
H -0.532 2.355 -0.541
C -1.168 1.842 2.839
H -2.147 -2.186 1.758
O -2.759 -0.041 2.008
H -1.937 2.223 3.507
H -0.563 1.095 3.345
H -0.562 2.660 2.458
C 0.239 -1.883 0.292
N 2.417 -0.497 -2.514
H 1.255 2.630 -2.804

CS(=O)(=O)[C@@H]1C[C@@H](CO)C[C@H]2NSC[C@H]2C1, C10H19NO3S2:

Vibrational wavenumbers, cm⁻¹: 23, 55, 83, 90, 107, 118, 193, 200, 208, 218, 242, 246, 255, 285, 292, 326, 343, 394, 411, 433, 487, 496, 499, 520, 595, 644, 657, 698, 735, 754, 774, 795, 860, 883, 903, 922, 929, 950, 963, 967, 983, 1010, 1028, 1053, 1062, 1085, 1108, 1143, 1153, 1154, 1166, 1180, 1200, 1209, 1237, 1248, 1262, 1281, 1292, 1303, 1316, 1338, 1348, 1351, 1357, 1364, 1375, 1391, 1409, 1411, 1423, 1427, 1449, 1461, 1464, 1477, 1484, 1488, 1505, 1528, 3002, 3024, 3029, 3032, 3036, 3040, 3047, 3049, 3060, 3065, 3078, 3083, 3086, 3096, 3121, 3167, 3180, 3462, 3863
Zero-point energy: 781.1 kJ/mol
Entropy at 298.15 K (vibrations below 60 cm^-1 counted as 60): 536.0 J/(mol K)
Rotational constants (GHz): 0.518, 0.359, 0.237

35
CS(=O)(=O)[C@@H]1C[C@@H](CO)C[C@H]2NSC[C@H]2C1 C10H19NO3S2
H -2.074 -3.205 -0.253
H 1.020 -1.028 -1.014
H -1.133 0.804 2.264
C 1.678 1.184 0.187
H 0.087 -1.528 -3.194
H 0.403 2.559 2.673
H 1.161 -0.181 1.779
H -1.443 -1.373 -1.395
N 2.257 2.523 0.361
H 1.480 -0.436 -3.322
H -1.648 0.358 -1.447
H 1.689 1.407 -1.915
C 0.445 -0.516 -2.977
H 0.168 1.871 -1.197
O -1.015 -1.720 2.745
C 0.839 0.807 1.452
C -1.046 -0.434 -0.998
C -1.292 -0.386 0.510
C 1.197 1.819 2.560
C 0.395 -0.263 -1.481
H 1.554 3.229 0.161
H -2.374 -0.338 0.671
H 1.362 1.335 3.520
H -1.005 1.712 0.771
O 0.393 -2.420 0.824
S -0.857 -1.924 1.333
S 2.708 2.645 2.004
O -0.375 0.452 -3.622
H 2.527 0.498 0.155
C -2.120 -3.054 0.821
H -3.090 -2.679 1.134
H -0.283 0.347 -4.570
H -1.889 -3.982 1.339
C 0.963 1.122 -1.151
C -0.681 0.795 1.272